Relaxed molecules, calculated positions (Å). Atoms in the order of the SMILES, hydrogens last

CC(C)[C@@H](O)/C=C\C(=O)P(C)C:

Bonds of each atom but hydrogen, with their lengths:
C1: C2 1.522, H13 1.087, H14 1.090, H15 1.092
C2: C1 1.522, C3 1.525, C4 1.524, H16 1.096
C3: C2 1.525, H17 1.090, H18 1.090, H19 1.092
C4: C2 1.524, O5 1.419, C6 1.511, H20 1.097
O5: C4 1.419, H21 0.964
C6: C4 1.511, C7 1.342, H22 1.085
C7: C6 1.342, C8 1.479, H23 1.083
C8: C7 1.479, O9 1.225, P10 1.853
O9: C8 1.225
P10: C8 1.853, C11 1.828, C12 1.844
C11: P10 1.828, H24 1.090, H25 1.089, H26 1.087
C12: P10 1.844, H27 1.088, H28 1.090, H29 1.089

Angles: C1–C2–C3 110°, C1–C2–C4 111°, C3–C2–C4 110°, C2–C4–O5 109°, C2–C4–C6 112°, O5–C4–C6 110°, C4–C6–C7 126°, C6–C7–C8 124°, C7–C8–O9 123°, C7–C8–P10 117°, O9–C8–P10 121°, C8–P10–C11 98°, C8–P10–C12 99°, C11–P10–C12 101°

29
CC(C)[C@@H](O)/C=C\C(=O)P(C)C
C -2.013 -1.311 -3.161
C -1.952 -1.465 -1.648
C -1.567 -2.892 -1.274
C -0.965 -0.473 -1.044
O -1.318 0.832 -1.474
C -0.967 -0.538 0.466
C -0.062 0.022 1.283
C 1.109 0.801 0.826
O 1.194 1.263 -0.305
P 2.513 0.976 2.023
C 3.338 2.414 1.254
C 1.622 1.794 3.415
H -2.312 -0.304 -3.441
H -2.720 -2.022 -3.588
H -1.033 -1.508 -3.600
H -2.938 -1.236 -1.229
H -2.293 -3.599 -1.676
H -1.515 -3.045 -0.196
H -0.591 -3.143 -1.694
H 0.041 -0.720 -1.406
H -0.558 1.380 -1.248
H -1.788 -1.075 0.929
H -0.165 -0.112 2.353
H 4.138 2.752 1.912
H 2.641 3.230 1.071
H 3.774 2.108 0.307
H 1.027 1.069 3.966
H 2.373 2.190 4.098
H 0.986 2.612 3.080

CS(=O)(=O)/C=C/[C@@H]1C[C@@H]1c1ccco1:

Bonds of each atom but hydrogen, with their lengths:
C1: S2 1.767, H15 1.086, H16 1.088, H17 1.086
S2: C1 1.767, O3 1.434, O4 1.434, C5 1.750
O3: S2 1.434
O4: S2 1.434
C5: S2 1.750, C6 1.333, H18 1.082
C6: C5 1.333, C7 1.464, H19 1.086
C7: C6 1.464, C8 1.512, C9 1.526, H20 1.081
C8: C7 1.512, C9 1.492, H21 1.078, H22 1.080
C9: C7 1.526, C8 1.492, C10 1.466, H23 1.080
C10: C9 1.466, C11 1.358, O14 1.364
C11: C10 1.358, C12 1.433, H24 1.076
C12: C11 1.433, C13 1.354, H25 1.074
C13: C12 1.354, O14 1.360, H26 1.073
O14: C10 1.364, C13 1.360

Angles: C1–S2–O3 107°, C1–S2–O4 108°, C1–S2–C5 104°, O3–S2–O4 120°, O3–S2–C5 108°, O4–S2–C5 109°, S2–C5–C6 120°, C5–C6–C7 124°, C6–C7–C8 119°, C6–C7–C9 119°, C8–C7–C9 59°, C7–C8–C9 61°, C7–C9–C8 60°, C7–C9–C10 120°, C8–C9–C10 119°, C9–C10–C11 134°, C9–C10–O14 116°, C11–C10–O14 110°, C10–C11–C12 106°, C11–C12–C13 106°, C12–C13–O14 111°, C10–O14–C13 107°

26
CS(=O)(=O)/C=C/[C@@H]1C[C@@H]1c1ccco1
C 1.761 -1.014 3.667
S 0.476 -0.038 2.947
O -0.543 0.130 3.942
O 1.089 1.105 2.335
C -0.170 -1.067 1.688
C -0.006 -0.736 0.407
C -0.569 -1.490 -0.715
C 0.228 -1.597 -1.995
C -0.992 -0.739 -1.974
C -0.846 0.719 -2.029
C 0.098 1.549 -2.544
C -0.328 2.883 -2.242
C -1.497 2.758 -1.571
O -1.831 1.447 -1.429
H 2.531 -1.194 2.923
H 2.154 -0.425 4.493
H 1.338 -1.943 4.037
H -0.742 -1.918 2.032
H 0.565 0.159 0.180
H -1.182 -2.341 -0.454
H 0.187 -2.531 -2.531
H 1.185 -1.096 -2.012
H -1.878 -1.136 -2.448
H 0.983 1.248 -3.076
H 0.169 3.803 -2.489
H -2.180 3.465 -1.140

N=C(N)CC(N)=O:

Bonds of each atom but hydrogen, with their lengths:
N1: C2 1.279, H8 1.018
C2: N1 1.279, N3 1.374, C4 1.510
N3: C2 1.374, H9 1.011, H10 1.005
C4: C2 1.510, C5 1.515, H11 1.091, H12 1.085
C5: C4 1.515, N6 1.352, O7 1.221
N6: C5 1.352, H13 1.004, H14 1.001
O7: C5 1.221

Angles: N1–C2–N3 128°, N1–C2–C4 118°, N3–C2–C4 114°, C2–C4–C5 112°, C4–C5–N6 116°, C4–C5–O7 122°, N6–C5–O7 122°

14
N=C(N)CC(N)=O
N -0.950 1.645 1.176
C -0.053 0.765 0.938
N 1.299 0.859 1.167
C -0.500 -0.578 0.411
C 0.171 -0.919 -0.904
N -0.663 -1.133 -1.947
O 1.384 -1.009 -1.008
H -0.530 2.496 1.545
H 1.870 0.254 0.592
H 1.662 1.787 1.298
H -0.206 -1.351 1.122
H -1.582 -0.557 0.333
H -0.260 -1.312 -2.849
H -1.644 -0.947 -1.875

C/C=C\C=C/C=O:

Bonds of each atom but hydrogen, with their lengths:
C1: C2 1.492, H8 1.087, H9 1.090, H10 1.091
C2: C1 1.492, C3 1.345, H11 1.085
C3: C2 1.345, C4 1.450, H12 1.080
C4: C3 1.450, C5 1.349, H13 1.083
C5: C4 1.349, C6 1.464, H14 1.082
C6: C5 1.464, O7 1.214, H15 1.101
O7: C6 1.214

Angles: C1–C2–C3 128°, C2–C3–C4 125°, C3–C4–C5 127°, C4–C5–C6 125°, C5–C6–O7 123°

15
C/C=C\C=C/C=O
C -0.258 -2.521 -0.196
C -0.515 -1.422 0.780
C -0.276 -0.108 0.621
C 0.290 0.492 -0.572
C 0.552 1.801 -0.768
C 0.315 2.865 0.210
O 0.570 4.031 -0.014
H 0.180 -2.174 -1.128
H -1.187 -3.041 -0.432
H 0.416 -3.261 0.239
H -0.945 -1.731 1.727
H -0.527 0.545 1.444
H 0.524 -0.179 -1.389
H 0.974 2.134 -1.707
H -0.112 2.573 1.182

C=Cc1cccc(CCOC)c1:

Bonds of each atom but hydrogen, with their lengths:
C1: C2 1.337, H13 1.081, H14 1.080
C2: C1 1.337, C3 1.470, H15 1.083
C3: C2 1.470, C4 1.395, C12 1.399
C4: C3 1.395, C5 1.390, H16 1.083
C5: C4 1.390, C6 1.388, H17 1.081
C6: C5 1.388, C7 1.398, H18 1.082
C7: C6 1.398, C8 1.503, C12 1.389
C8: C7 1.503, C9 1.518, H19 1.090, H20 1.089
C9: C8 1.518, O10 1.409, H21 1.098, H22 1.098
O10: C9 1.409, C11 1.409
C11: O10 1.409, H23 1.094, H24 1.095, H25 1.085
C12: C3 1.399, C7 1.389, H26 1.082

Angles: C1–C2–C3 127°, C2–C3–C4 119°, C2–C3–C12 123°, C4–C3–C12 118°, C3–C4–C5 121°, C4–C5–C6 120°, C5–C6–C7 120°, C6–C7–C8 120°, C6–C7–C12 119°, C8–C7–C12 121°, C7–C8–C9 111°, C8–C9–O10 109°, C9–O10–C11 111°, C3–C12–C7 122°

26
C=Cc1cccc(CCOC)c1
C 1.263 3.795 0.947
C 1.976 3.003 0.140
C 1.789 1.559 -0.059
C 2.703 0.864 -0.852
C 2.569 -0.504 -1.057
C 1.516 -1.194 -0.472
C 0.584 -0.521 0.323
C -0.585 -1.258 0.915
C -1.717 -1.379 -0.089
O -2.774 -2.090 0.512
C -3.867 -2.227 -0.366
C 0.731 0.847 0.517
H 0.450 3.423 1.554
H 1.487 4.849 1.020
H 2.786 3.442 -0.430
H 3.528 1.401 -1.304
H 3.289 -1.031 -1.667
H 1.414 -2.260 -0.627
H -0.287 -2.260 1.224
H -0.955 -0.738 1.798
H -1.370 -1.901 -0.990
H -2.055 -0.381 -0.397
H -3.581 -2.777 -1.268
H -4.260 -1.249 -0.662
H -4.640 -2.779 0.159
H 0.006 1.365 1.131

N#CCCSSCC(F)F:

Bonds of each atom but hydrogen, with their lengths:
N1: C2 1.157
C2: N1 1.157, C3 1.462
C3: C2 1.462, C4 1.525, H11 1.090, H12 1.089
C4: C3 1.525, S5 1.813, H13 1.085, H14 1.091
S5: C4 1.813, S6 2.030
S6: S5 2.030, C7 1.815
C7: S6 1.815, C8 1.507, H15 1.090, H16 1.088
C8: C7 1.507, F9 1.355, F10 1.359, H17 1.089
F9: C8 1.355
F10: C8 1.359

Angles: N1–C2–C3 178°, C2–C3–C4 111°, C3–C4–S5 113°, C4–S5–S6 105°, S5–S6–C7 104°, S6–C7–C8 114°, C7–C8–F9 110°, C7–C8–F10 111°, F9–C8–F10 107°

17
N#CCCSSCC(F)F
N 2.564 2.950 1.491
C 1.645 2.251 1.570
C 0.511 1.334 1.672
C 0.947 -0.099 1.387
S -0.414 -1.286 1.542
S -1.823 -0.635 0.233
C -1.395 -1.460 -1.326
C -0.617 -0.597 -2.285
F -1.316 0.526 -2.581
F 0.561 -0.201 -1.736
H -0.251 1.637 0.954
H 0.082 1.410 2.670
H 1.399 -0.181 0.404
H 1.670 -0.437 2.131
H -2.334 -1.737 -1.806
H -0.835 -2.365 -1.099
H -0.392 -1.110 -3.219

COC(=N)CNC(C)=O:

Bonds of each atom but hydrogen, with their lengths:
C1: O2 1.427, H10 1.084, H11 1.088, H12 1.087
O2: C1 1.427, C3 1.342
C3: O2 1.342, N4 1.265, C5 1.513
N4: C3 1.265, H13 1.015
C5: C3 1.513, N6 1.438, H14 1.089, H15 1.089
N6: C5 1.438, C7 1.366, H16 1.003
C7: N6 1.366, C8 1.508, O9 1.215
C8: C7 1.508, H17 1.086, H18 1.089, H19 1.087
O9: C7 1.215

Angles: C1–O2–C3 115°, O2–C3–N4 122°, O2–C3–C5 109°, N4–C3–C5 128°, C3–C5–N6 113°, C5–N6–C7 122°, N6–C7–C8 115°, N6–C7–O9 122°, C8–C7–O9 122°

19
COC(=N)CNC(C)=O
C 3.035 -1.817 0.617
O 2.387 -0.546 0.598
C 1.066 -0.584 0.365
N 0.439 -1.671 0.203
C 0.522 0.827 0.334
N -0.913 0.885 0.271
C -1.568 1.142 -0.900
C -3.072 1.198 -0.801
O -0.980 1.298 -1.952
H 4.082 -1.609 0.806
H 2.617 -2.442 1.403
H 2.906 -2.322 -0.337
H -0.540 -1.468 0.028
H 0.914 1.325 -0.552
H 0.889 1.358 1.211
H -1.446 0.801 1.116
H -3.420 2.076 -1.337
H -3.482 0.319 -1.296
H -3.434 1.228 0.224

OOC/C=C/c1ccc(F)cc1:

Bonds of each atom but hydrogen, with their lengths:
O1: O2 1.445, H13 0.964
O2: O1 1.445, C3 1.426
C3: O2 1.426, C4 1.492, H14 1.090, H15 1.091
C4: C3 1.492, C5 1.337, H16 1.085
C5: C4 1.337, C6 1.467, H17 1.086
C6: C5 1.467, C7 1.396, C12 1.400
C7: C6 1.396, C8 1.390, H18 1.083
C8: C7 1.390, C9 1.382, H19 1.079
C9: C8 1.382, F10 1.342, C11 1.385
F10: C9 1.342
C11: C9 1.385, C12 1.386, H20 1.079
C12: C6 1.400, C11 1.386, H21 1.080

Angles: O1–O2–C3 107°, O2–C3–C4 112°, C3–C4–C5 123°, C4–C5–C6 127°, C5–C6–C7 119°, C5–C6–C12 123°, C7–C6–C12 118°, C6–C7–C8 121°, C7–C8–C9 118°, C8–C9–F10 119°, C8–C9–C11 122°, F10–C9–C11 119°, C9–C11–C12 119°, C6–C12–C11 121°

21
OOC/C=C/c1ccc(F)cc1
O -0.099 3.900 -0.032
O 0.190 3.730 1.374
C 1.107 2.642 1.474
C 0.453 1.333 1.183
C 0.750 0.601 0.104
C 0.139 -0.675 -0.284
C 0.327 -1.149 -1.584
C -0.261 -2.332 -2.016
C -1.037 -3.043 -1.121
F -1.610 -4.188 -1.522
C -1.235 -2.619 0.183
C -0.643 -1.435 0.594
H -0.855 3.312 -0.142
H 1.954 2.821 0.811
H 1.441 2.700 2.511
H -0.321 1.016 1.874
H 1.503 0.985 -0.578
H 0.937 -0.578 -2.273
H -0.123 -2.701 -3.021
H -1.837 -3.213 0.853
H -0.781 -1.107 1.614